## Calculated bonds broken and formed (isolated molecules, 298.15 K, bond dissociation enthalpies in kcal/mol, ±0.5 kcal/mol)

FC(F)c1cncnn1 + [H][H] (hydrogen) → FCF + c1cnncn1; broken C-C in FC(F)c1cncnn1 101.4, H-H in [H][H] (hydrogen) 104.1; formed C-H in FCF 101.6, C-H in c1cnncn1 109.0; ΔH 205.5 - 210.6 = -5.1 kcal/mol

FC(F)c1cnns1 + Cl (hydrogen chloride) → FC(F)(Cl)c1cnns1 + [H][H] (hydrogen); broken C-H in FC(F)c1cnns1 92.3, Cl-H in Cl (hydrogen chloride) 103.0; formed C-Cl in FC(F)(Cl)c1cnns1 75.0, H-H in [H][H] (hydrogen) 104.1; ΔH 195.3 - 179.1 = 16.2 kcal/mol

FC(F)c1cocn1 + C (methane) → Cc1cocn1 + FCF; broken C-C in FC(F)c1cocn1 111.1, C-H in C (methane) 104.7; formed C-C in Cc1cocn1 111.7, C-H in FCF 101.6; ΔH 215.8 - 213.3 = 2.5 kcal/mol